Conformers of CC1(C)CC[C@H]2[C@H](C1)NC[C@]2(Cl)/C=N\O, computed (isolated molecules, atoms numbered as in the SMILES, hydrogens last, machine-learned potential, ±0.4 kJ/mol)

| conformer | shape | relative energy (kJ/mol) |
| --- | --- | --- |
| 1 | C10-C11-C13-N14 -52°; C13-N14-O15-H34 180°; C1 on C2 axial; C3 on C2 equatorial; C11 on C6 equatorial; N9 on C7 equatorial | 0.0 |
| 2 | C10-C11-C13-N14 -61°; C13-N14-O15-H34 179°; C1 on C2 axial; C3 on C2 equatorial; C11 on C6 equatorial; N9 on C7 equatorial | 6.7 |
| 3 | C10-C11-C13-N14 48°; C13-N14-O15-H34 178°; C1 on C2 axial; C3 on C2 equatorial; C11 on C6 equatorial; N9 on C7 equatorial | 7.8 |
| 4 | C10-C11-C13-N14 -158°; C13-N14-O15-H34 -179°; C1 on C2 axial; C3 on C2 equatorial; C11 on C6 equatorial; N9 on C7 equatorial | 15.0 |